## Calculated bond dissociation enthalpies (isolated molecules, 298.15 K, machine-learned potential, ±0.5 kcal/mol)

### CS(=O)(=O)c1cocc1C=O

{"bond": "C-S", "radicals_formed": "[CH3] (methyl radical) + O=Cc1cocc1[S](=O)=O", "bond_dissociation_enthalpy_kcal_per_mol": 74.1}
{"bond": "C-S", "radicals_formed": "C[S](=O)=O + O=Cc1[c]coc1", "bond_dissociation_enthalpy_kcal_per_mol": 88.6}
{"bond": "C-H", "radicals_formed": "CS(=O)(=O)c1cocc1[C]=O + [H] (hydrogen atom)", "bond_dissociation_enthalpy_kcal_per_mol": 91.0}
{"bond": "C-H", "radicals_formed": "[CH2]S(=O)(=O)c1cocc1C=O + [H] (hydrogen atom)", "bond_dissociation_enthalpy_kcal_per_mol": 105.1}
{"bond": "C-C", "radicals_formed": "CS(=O)(=O)c1[c]coc1 + [CH]=O (formyl radical)", "bond_dissociation_enthalpy_kcal_per_mol": 105.8}
{"bond": "C-H", "radicals_formed": "CS(=O)(=O)c1co[c]c1C=O + [H] (hydrogen atom)", "bond_dissociation_enthalpy_kcal_per_mol": 120.3}
{"bond": "C-H", "radicals_formed": "CS(=O)(=O)c1[c]occ1C=O + [H] (hydrogen atom)", "bond_dissociation_enthalpy_kcal_per_mol": 122.9}

### O=CC1CCC(C2CC2)C1=O

{"bond": "C-C", "radicals_formed": "[CH]=O (formyl radical) + O=C1[CH]CCC1C1CC1", "bond_dissociation_enthalpy_kcal_per_mol": 74.9}
{"bond": "C-H", "radicals_formed": "O=CC1CC[C](C2CC2)C1=O + [H] (hydrogen atom)", "bond_dissociation_enthalpy_kcal_per_mol": 83.1}
{"bond": "C-H", "radicals_formed": "O=C[C]1CCC(C2CC2)C1=O + [H] (hydrogen atom)", "bond_dissociation_enthalpy_kcal_per_mol": 86.0}
{"bond": "C-C", "radicals_formed": "O=CC1CC[CH]C1=O + [CH]1CC1", "bond_dissociation_enthalpy_kcal_per_mol": 89.4}
{"bond": "C-H", "radicals_formed": "O=[C]C1CCC(C2CC2)C1=O + [H] (hydrogen atom)", "bond_dissociation_enthalpy_kcal_per_mol": 91.4}
{"bond": "C-H", "radicals_formed": "O=CC1C[CH]C(C2CC2)C1=O + [H] (hydrogen atom)", "bond_dissociation_enthalpy_kcal_per_mol": 98.6}
{"bond": "C-H", "radicals_formed": "O=CC1[CH]CC(C2CC2)C1=O + [H] (hydrogen atom)", "bond_dissociation_enthalpy_kcal_per_mol": 100.1}
{"bond": "C-H", "radicals_formed": "O=CC1CCC([C]2CC2)C1=O + [H] (hydrogen atom)", "bond_dissociation_enthalpy_kcal_per_mol": 105.5}
{"bond": "C-H", "radicals_formed": "O=CC1CCC(C2[CH]C2)C1=O + [H] (hydrogen atom)", "bond_dissociation_enthalpy_kcal_per_mol": 108.7}

### CCOc1cccc(C(C)=O)c1

{"bond": "C-O", "radicals_formed": "[CH2]C (ethyl radical) + CC(=O)c1cccc([O])c1", "bond_dissociation_enthalpy_kcal_per_mol": 68.7}
{"bond": "C-C", "radicals_formed": "CCOc1cccc([C]=O)c1 + [CH3] (methyl radical)", "bond_dissociation_enthalpy_kcal_per_mol": 85.1}
{"bond": "C-C", "radicals_formed": "[CH3] (methyl radical) + [CH2]Oc1cccc(C(C)=O)c1", "bond_dissociation_enthalpy_kcal_per_mol": 89.5}
{"bond": "C-H", "radicals_formed": "[CH2]C(=O)c1cccc(OCC)c1 + [H] (hydrogen atom)", "bond_dissociation_enthalpy_kcal_per_mol": 96.7}
{"bond": "C-H", "radicals_formed": "C[CH]Oc1cccc(C(C)=O)c1 + [H] (hydrogen atom)", "bond_dissociation_enthalpy_kcal_per_mol": 96.7}
{"bond": "C-C", "radicals_formed": "CCOc1c[c]ccc1 + C[C]=O (acetyl radical)", "bond_dissociation_enthalpy_kcal_per_mol": 98.3}
{"bond": "C-H", "radicals_formed": "[CH2]COc1cccc(C(C)=O)c1 + [H] (hydrogen atom)", "bond_dissociation_enthalpy_kcal_per_mol": 102.9}
{"bond": "C-O", "radicals_formed": "CC[O] + CC(=O)c1c[c]ccc1", "bond_dissociation_enthalpy_kcal_per_mol": 102.9}
{"bond": "C-H", "radicals_formed": "CCOc1[c]c(C(C)=O)ccc1 + [H] (hydrogen atom)", "bond_dissociation_enthalpy_kcal_per_mol": 112.6}
{"bond": "C-H", "radicals_formed": "CCOc1c[c]cc(C(C)=O)c1 + [H] (hydrogen atom)", "bond_dissociation_enthalpy_kcal_per_mol": 112.8}
{"bond": "C-H", "radicals_formed": "CCOc1cc[c]c(C(C)=O)c1 + [H] (hydrogen atom)", "bond_dissociation_enthalpy_kcal_per_mol": 112.9}
{"bond": "C-H", "radicals_formed": "CCOc1[c]ccc(C(C)=O)c1 + [H] (hydrogen atom)", "bond_dissociation_enthalpy_kcal_per_mol": 113.5}

### O=C(O)C1CCC(c2cccs2)CC1

{"bond": "C-H", "radicals_formed": "O=C(O)C1CC[C](c2cccs2)CC1 + [H] (hydrogen atom)", "bond_dissociation_enthalpy_kcal_per_mol": 84.1}
{"bond": "C-H", "radicals_formed": "O=C(O)[C]1CCC(c2cccs2)CC1 + [H] (hydrogen atom)", "bond_dissociation_enthalpy_kcal_per_mol": 91.0}
{"bond": "C-C", "radicals_formed": "O=[C]O + [CH]1CCC(c2cccs2)CC1", "bond_dissociation_enthalpy_kcal_per_mol": 92.0}
{"bond": "C-H", "radicals_formed": "O=C(O)C1C[CH]C(c2cccs2)CC1 + [H] (hydrogen atom)", "bond_dissociation_enthalpy_kcal_per_mol": 99.4}
{"bond": "C-H", "radicals_formed": "O=C(O)C1[CH]CC(c2cccs2)CC1 + [H] (hydrogen atom)", "bond_dissociation_enthalpy_kcal_per_mol": 99.6}
{"bond": "C-C", "radicals_formed": "O=C(O)C1CC[CH]CC1 + [c]1cccs1", "bond_dissociation_enthalpy_kcal_per_mol": 107.9}
{"bond": "C-O", "radicals_formed": "O=[C]C1CCC(c2cccs2)CC1 + [OH] (hydroxyl radical)", "bond_dissociation_enthalpy_kcal_per_mol": 109.2}
{"bond": "O-H", "radicals_formed": "[O]C(=O)C1CCC(c2cccs2)CC1 + [H] (hydrogen atom)", "bond_dissociation_enthalpy_kcal_per_mol": 109.3}
{"bond": "C-H", "radicals_formed": "O=C(O)C1CCC(c2c[c]cs2)CC1 + [H] (hydrogen atom)", "bond_dissociation_enthalpy_kcal_per_mol": 115.3}
{"bond": "C-H", "radicals_formed": "O=C(O)C1CCC(c2[c]ccs2)CC1 + [H] (hydrogen atom)", "bond_dissociation_enthalpy_kcal_per_mol": 115.3}
{"bond": "C-H", "radicals_formed": "O=C(O)C1CCC(c2cc[c]s2)CC1 + [H] (hydrogen atom)", "bond_dissociation_enthalpy_kcal_per_mol": 117.5}